**Bond dissociation enthalpy by substituent (computed, isolated molecules, 298.15 K, from a machine-learned potential, ±0.5 kcal/mol)**

substituent	molecule	product	bond dissociation enthalpy (kcal/mol)
H	CC(=O)N(C)CO	C[N]C(C)=O + [CH2]O	91.8
ethynyl	C#CCC(=O)N(C)CO	C#CCC(=O)[N]C + [CH2]O	91.9
benzyl	CN(CO)C(=O)CCc1ccccc1	C[N]C(=O)CCc1ccccc1 + [CH2]O	92.0
mercapto	CN(CO)C(=O)CS	C[N]C(=O)CS + [CH2]O	92.1
aminomethyl	CN(CO)C(=O)CCN	C[N]C(=O)CCN + [CH2]O	92.4

substituent	molecule	product	bond dissociation enthalpy (kcal/mol)
dimethylamino	C=CCC(=O)OCN(C)C	C=CCC(=O)O[CH]N(C)C + [H]	96.4
hydroxy	C=CCC(=O)OCO	C=CCC(=O)O[CH]O + [H]	98.2
acetamido	C=CCC(=O)OCNC(C)=O	C=CCC(=O)O[CH]NC(C)=O + [H]	98.2
methoxy	C=CCC(=O)OCOC	C=CCC(=O)O[CH]OC + [H]	98.3
benzyl	C=CCC(=O)OCCc1ccccc1	C=CCC(=O)O[CH]Cc1ccccc1 + [H]	98.7

substituent	molecule	product	bond dissociation enthalpy (kcal/mol)
tert-butyl	C#CCNCC(C)(C)C	C#CC[N]CC(C)(C)C + [H]	95.3
H	C#CCNC	C#CC[N]C + [H]	96.1
methyl	C#CCNCC	C#CC[N]CC + [H]	96.2
cyclopropyl	C#CCNCC1CC1	C#CC[N]CC1CC1 + [H]	96.8
hydroxy	C#CCNCO	C#CC[N]CO + [H]	98.6